Distorted molecules, calculated positions (Å) and forces (eV/Å, ±0.009). Atoms in the order of the SMILES, hydrogens last

CC/C=C(/O)CB(O)O:

Energy above the relaxed shape: 5.468 eV

atom x y z Fx Fy Fz
C1 -0.785 -1.170 2.659 3.718 2.330 7.205
C2 -1.164 -0.941 1.349 8.342 7.683 -2.998
C3 -0.001 -1.286 0.279 -2.061 13.787 0.574
C4 0.712 -0.246 -0.541 -1.493 -7.935 4.275
O5 1.736 -0.833 -1.350 -1.459 0.431 0.463
C6 0.655 1.146 -0.277 0.002 0.836 -4.280
B7 0.370 1.710 -1.764 -2.201 0.301 -3.812
O8 -0.522 2.758 -1.966 1.181 0.391 0.002
O9 0.707 1.143 -3.101 -3.448 8.560 3.077
H10 0.346 -0.765 3.089 -2.849 0.077 -1.795
H11 -0.472 -2.105 2.870 0.009 -3.784 0.552
H12 -1.444 -0.816 3.521 0.412 -0.513 -1.464
H13 -1.402 0.232 1.324 0.611 -2.204 -0.589
H14 -1.974 -1.297 1.107 -8.287 -4.262 -2.543
H15 0.233 -2.139 0.053 2.100 -9.490 -2.037
H16 1.497 -1.790 -1.323 0.553 1.158 -0.184
H17 1.645 1.517 -0.261 1.286 0.668 1.439
H18 -0.113 1.396 0.413 0.053 0.560 0.634
H19 -0.490 3.143 -2.875 -0.060 -0.945 1.121
H20 1.038 0.360 -3.081 3.592 -7.651 0.360

Fc1ccc([C@H]2CC[C@H](S)CC2)cc1:

Energy above the relaxed shape: 1.442 eV

atom x y z Fx Fy Fz
F1 3.532 3.276 2.655 -0.182 -0.693 0.117
C2 2.652 2.547 1.947 -0.065 4.734 -2.392
C3 2.004 3.133 0.878 0.062 0.847 -0.337
C4 1.095 2.365 0.156 -0.046 -0.002 -0.054
C5 0.835 1.037 0.490 -0.686 -0.342 -0.629
C6 -0.158 0.227 -0.305 -0.045 0.092 -0.096
C7 0.491 -0.980 -0.986 -0.006 -0.023 0.007
C8 -0.521 -1.757 -1.824 0.023 0.012 -0.012
C9 -1.712 -2.197 -0.983 -0.009 -0.032 0.011
S10 -2.911 -3.168 -1.944 0.009 0.010 0.008
C11 -2.361 -1.008 -0.284 -0.001 -0.001 0.014
C12 -1.342 -0.235 0.548 -0.005 0.050 -0.004
C13 1.515 0.485 1.578 -3.683 -1.885 -3.538
C14 2.320 1.316 2.144 6.139 -4.409 9.551
H15 2.209 4.162 0.622 -0.072 0.048 -0.106
H16 0.578 2.810 -0.684 0.012 -0.004 0.014
H17 -0.554 0.877 -1.093 -0.015 -0.017 -0.011
H18 1.324 -0.652 -1.609 0.002 0.003 -0.005
H19 0.909 -1.641 -0.220 0.008 0.006 -0.005
H20 -0.886 -1.120 -2.637 -0.002 0.002 0.000
H21 -0.054 -2.626 -2.288 -0.003 0.006 0.009
H22 -1.366 -2.907 -0.225 -0.005 0.007 -0.006
H23 -3.234 -2.187 -2.796 0.001 -0.004 0.001
H24 -2.786 -0.347 -1.046 0.000 0.006 -0.005
H25 -3.188 -1.350 0.337 0.006 -0.001 -0.003
H26 -1.817 0.626 1.023 0.008 -0.019 -0.016
H27 -0.971 -0.874 1.355 0.002 -0.021 0.029
H28 1.335 -0.543 1.863 0.253 0.177 0.219
H29 2.957 0.814 3.156 -1.701 1.457 -2.756

C#C[C@@H](CN)Cc1ccc([N+](=O)[O-])cc1:

Energy above the relaxed shape: 1.504 eV

atom x y z Fx Fy Fz
C1 -4.428 -0.646 -0.966 -0.080 0.006 -0.011
C2 -3.268 -0.687 -0.718 1.833 -0.001 0.092
C3 -1.832 -0.686 -0.507 0.716 -3.017 2.785
C4 -1.050 -0.890 -1.772 -0.626 1.352 1.898
N5 -1.227 0.248 -2.522 -1.768 3.225 -2.298
C6 -1.411 0.503 0.367 1.273 -4.981 3.105
C7 0.057 0.434 0.728 -1.678 -1.484 2.160
C8 0.503 -0.342 1.824 0.574 0.538 -0.243
C9 1.863 -0.358 2.169 -0.439 -1.192 0.615
C10 2.761 0.357 1.398 0.547 -0.038 -0.501
N11 4.237 0.221 1.715 -0.201 0.554 0.986
O12 5.023 0.823 0.992 -0.381 -0.383 -0.031
O13 4.572 -0.386 2.748 -0.693 0.401 -1.329
C14 2.323 1.135 0.292 2.437 -1.269 1.863
C15 0.979 1.138 0.055 0.687 3.302 -4.381
H16 -5.424 -0.684 -1.165 -1.979 0.014 -0.364
H17 -1.559 -1.636 0.134 -0.786 1.451 -0.937
H18 -0.033 -0.921 -1.554 1.844 -0.518 0.673
H19 -1.345 -1.747 -2.230 -0.857 -2.835 -1.206
H20 -0.646 0.247 -3.335 -0.047 0.201 -0.557
H21 -2.230 0.443 -2.782 1.643 -0.478 0.219
H22 -1.552 1.288 -0.169 -1.140 5.328 -3.030
H23 -2.031 0.479 1.280 0.276 0.221 -0.481
H24 -0.165 -0.912 2.453 -0.240 0.021 -0.187
H25 2.173 -1.040 2.997 0.004 0.982 -0.829
H26 3.119 1.613 -0.291 -0.779 0.037 0.103
H27 0.721 1.804 -0.874 -0.139 -1.434 1.886

C=CO[C@@H](Br)/C=C/C1CCC1:

Energy above the relaxed shape: 10.161 eV

atom x y z Fx Fy Fz
C1 0.975 -2.837 3.282 12.287 0.704 5.094
C2 1.698 -1.637 3.164 1.434 -10.812 5.312
O3 1.277 -0.708 2.529 11.169 6.590 3.101
C4 0.274 -0.590 1.972 -13.609 -4.395 -6.535
Br5 -1.288 -0.216 3.358 0.334 0.232 -0.521
C6 0.368 0.227 0.870 -3.114 8.325 -3.471
C7 -0.405 0.246 -0.293 2.317 -5.354 0.772
C8 -0.358 1.253 -1.338 6.687 -1.087 2.478
C9 0.337 0.948 -2.872 1.937 -6.155 1.051
C10 -0.984 1.533 -3.293 2.857 4.378 -6.583
C11 -1.565 1.351 -1.947 -9.895 2.678 -4.937
H12 0.066 -2.929 3.273 -9.622 -1.051 -0.807
H13 1.499 -3.660 4.420 -1.358 2.379 -3.852
H14 2.703 -1.638 3.595 -0.389 0.675 -0.494
H15 -0.157 -1.608 1.519 0.555 1.393 1.225
H16 0.536 1.405 1.167 0.526 -2.764 -0.619
H17 -0.782 -0.832 -0.726 0.486 2.521 1.379
H18 0.203 2.074 -0.909 -0.601 0.876 -0.304
H19 0.251 -0.323 -3.044 -0.098 3.046 0.791
H20 1.537 0.951 -3.231 -3.382 1.298 1.013
H21 -0.582 2.721 -3.542 -1.704 -2.526 1.080
H22 -1.348 1.295 -4.414 0.111 -0.045 2.873
H23 -2.250 0.405 -2.047 1.428 1.521 0.950
H24 -2.324 2.309 -1.882 1.643 -2.428 1.003

Nc1ccc(NC(=O)NCC(=O)O)cc1:

Energy above the relaxed shape: 5.341 eV

atom x y z Fx Fy Fz
N1 -3.808 2.168 -0.574 -1.355 -0.224 -1.311
C2 -2.773 1.197 -0.719 -0.446 0.762 -1.429
C3 -1.789 1.324 -1.734 -1.967 -0.990 3.157
C4 -0.757 0.387 -1.740 0.760 8.204 -7.243
C5 -0.759 -0.596 -1.001 2.275 -8.416 6.291
N6 0.362 -1.607 -0.916 -8.183 2.069 -10.528
C7 1.324 -1.569 -0.187 11.721 -4.944 8.992
O8 2.323 -2.447 -0.371 -3.110 4.143 0.583
N9 1.234 -0.918 1.204 -3.593 -1.396 -6.348
C10 2.409 -0.888 1.949 1.229 2.095 -2.738
C11 3.468 0.096 1.296 -0.282 6.108 -1.908
O12 3.256 1.173 0.441 0.856 -6.792 4.645
O13 4.654 0.051 1.973 -2.734 -2.191 -0.166
C14 -1.757 -0.778 -0.082 2.603 -5.050 2.361
C15 -2.710 0.065 0.092 -4.370 3.312 0.839
H16 -3.932 2.645 -1.522 -0.147 -0.782 2.096
H17 -4.767 1.833 -0.182 2.608 0.583 -1.139
H18 -1.895 2.167 -2.321 0.468 1.391 -1.503
H19 0.017 0.627 -2.463 0.251 -0.417 0.101
H20 0.638 -1.816 -1.976 -0.534 -0.160 3.304
H21 0.577 -0.169 0.886 1.455 0.354 2.102
H22 2.836 -1.865 1.931 0.307 -0.647 0.311
H23 2.117 -0.519 2.889 0.419 0.396 1.497
H24 5.154 0.749 1.639 1.462 1.975 -0.979
H25 -1.672 -1.634 0.639 -0.066 0.691 -1.032
H26 -3.523 -0.083 0.803 0.373 -0.072 0.047

C=C(C)/C=C/C(=O)Cc1ccc(F)cc1:

Energy above the relaxed shape: 1.296 eV

atom x y z Fx Fy Fz
C1 2.522 1.893 2.985 3.289 9.531 4.001
C2 1.462 1.709 2.362 -4.849 -2.759 -3.287
C3 0.371 2.667 1.987 0.275 0.154 0.168
C4 1.339 0.314 1.967 -0.921 -0.673 -0.658
C5 0.310 -0.210 1.281 0.056 -0.137 -0.008
C6 0.287 -1.649 0.930 -0.030 0.060 0.016
O7 1.200 -2.405 1.199 0.012 -0.023 -0.002
C8 -0.943 -2.133 0.184 -0.006 -0.057 -0.002
C9 -1.020 -1.491 -1.178 0.006 0.007 -0.039
C10 0.001 -1.712 -2.106 -0.032 0.008 0.021
C11 -0.033 -1.120 -3.362 0.014 -0.010 -0.004
C12 -1.103 -0.302 -3.677 -0.012 0.009 0.008
F13 -1.144 0.273 -4.890 -0.002 0.000 0.001
C14 -2.131 -0.056 -2.787 0.008 -0.002 0.004
C15 -2.078 -0.657 -1.532 0.037 -0.013 -0.019
H16 2.681 3.126 3.356 -0.295 -3.386 -0.937
H17 3.323 1.391 3.306 2.357 -2.690 0.666
H18 -0.580 2.366 2.427 0.053 -0.047 0.019
H19 0.234 2.695 0.905 0.055 -0.041 0.031
H20 0.606 3.672 2.331 0.036 0.015 0.024
H21 2.144 -0.356 2.248 -0.037 0.025 -0.018
H22 -0.527 0.398 0.962 0.002 -0.002 0.003
H23 -0.876 -3.217 0.106 -0.006 0.022 -0.002
H24 -1.834 -1.877 0.760 0.008 0.003 0.002
H25 0.832 -2.352 -1.839 0.008 -0.002 -0.001
H26 0.748 -1.284 -4.088 -0.002 0.001 0.002
H27 -2.948 0.588 -3.075 -0.005 0.004 -0.002
H28 -2.876 -0.478 -0.825 -0.021 0.006 0.013

N#C[C@@](N)(Cl)C[C@H]1CO1:

Energy above the relaxed shape: 4.296 eV

atom x y z Fx Fy Fz
N1 -2.702 1.840 -2.084 7.613 -4.999 3.294
C2 -1.696 1.165 -1.647 -6.911 3.905 -2.914
C3 -0.609 0.256 -1.097 -0.068 3.298 -5.165
N4 -0.822 -1.000 -1.147 -0.865 -9.105 -6.195
Cl5 0.908 0.840 -2.225 -0.361 -0.013 0.186
C6 -0.280 0.492 0.188 3.400 5.670 7.765
C7 1.094 0.179 0.824 -1.664 -1.910 1.271
C8 1.142 -0.660 2.214 -2.385 7.154 4.092
O9 1.039 -1.349 1.185 1.269 -3.488 -6.864
H10 -0.938 -1.378 -2.212 -0.129 1.098 3.216
H11 -0.052 -1.619 -0.796 -1.026 1.201 0.196
H12 -0.254 1.577 0.234 0.076 0.693 0.503
H13 -1.082 0.288 0.861 -0.561 -0.749 0.409
H14 1.945 0.782 0.382 -0.498 -1.933 0.606
H15 0.185 -0.505 2.855 1.618 -0.409 -0.701
H16 2.069 -0.513 2.740 0.491 -0.414 0.302